Conformers, calculated (isolated molecules, atoms numbered as in the SMILES, hydrogens last, ±0.1 kcal/mol)

**COP(=O)(OC)OC/C=C/CSC**

conformer: shape | relative energy (kcal/mol)
1: C1-O2-P3-O4 40°; O2-P3-O5-C6 -77°; O2-P3-O7-C8 156°; P3-O7-C8-C9 -93°; O7-C8-C9-C10 -14° | 0.00
2: C1-O2-P3-O4 -28°; O2-P3-O5-C6 69°; O2-P3-O7-C8 -137°; P3-O7-C8-C9 99°; O7-C8-C9-C10 10° | 0.11
3: C1-O2-P3-O4 178°; O2-P3-O5-C6 -177°; O2-P3-O7-C8 96°; P3-O7-C8-C9 -81°; O7-C8-C9-C10 121° | 0.14
4: C1-O2-P3-O4 -44°; O2-P3-O5-C6 -170°; O2-P3-O7-C8 82°; P3-O7-C8-C9 167°; O7-C8-C9-C10 122° | 0.94
5: C1-O2-P3-O4 51°; O2-P3-O5-C6 167°; O2-P3-O7-C8 50°; P3-O7-C8-C9 159°; O7-C8-C9-C10 -123° | 1.74

**CC[P@@](c1nc(S(C)(=O)=O)no1)[C@@H](CO)C(=O)OC**

1: C1-C2-P3-C4 77°; C2-P3-C4-N5 7°; N5-C6-S7-C8 -177°; C2-P3-C13-C14 176°; P3-C13-C14-O15 -65° | 0.00
2: C1-C2-P3-C4 168°; C2-P3-C4-N5 73°; N5-C6-S7-C8 180°; C2-P3-C13-C14 53°; P3-C13-C14-O15 53°; hydrogen bond O15-H···O17 2.18 Å | 0.93
3: C1-C2-P3-C4 86°; C2-P3-C4-N5 142°; N5-C6-S7-C8 -176°; C2-P3-C13-C14 -31°; P3-C13-C14-O15 -53° | 1.01
4: C1-C2-P3-C4 76°; C2-P3-C4-N5 -177°; N5-C6-S7-C8 48°; C2-P3-C13-C14 179°; P3-C13-C14-O15 -172° | 1.51
5: C1-C2-P3-C4 -56°; C2-P3-C4-N5 117°; N5-C6-S7-C8 177°; C2-P3-C13-C14 65°; P3-C13-C14-O15 -166°; hydrogen bond O15-H···O17 2.03 Å | 1.84

**C#Cc1oc(NC(C)=O)cc1CN**

1: O4-C5-N6-C7 180°; C5-N6-C7-C8 -179°; C10-C11-C12-N13 68°; C11-C12-N13-H22 57° | 0.00
2: O4-C5-N6-C7 178°; C5-N6-C7-C8 -177°; C10-C11-C12-N13 -52°; C11-C12-N13-H22 178° | 0.45
3: O4-C5-N6-C7 179°; C5-N6-C7-C8 -178°; C10-C11-C12-N13 -68°; C11-C12-N13-H22 58° | 1.38
4: O4-C5-N6-C7 68°; C5-N6-C7-C8 5°; C10-C11-C12-N13 47°; C11-C12-N13-H22 66° | 1.89
5: O4-C5-N6-C7 180°; C5-N6-C7-C8 0°; C10-C11-C12-N13 -51°; C11-C12-N13-H22 178° | 2.28